# Conformers (computed, isolated molecules, atoms numbered as in the SMILES, hydrogens last, machine-learned potential, ±0.4 kJ/mol)

## C=C(C)C(=C)/C=C/Br

| conformer | shape | energy above the lowest (kJ/mol) |
| --- | --- | --- |
| 1 | C1-C2-C4-C5 -173°; C2-C4-C6-C7 -133° | 0.0 |
| 2 | C1-C2-C4-C5 -69°; C2-C4-C6-C7 -11° | 2.6 |
| 3 | C1-C2-C4-C5 46°; C2-C4-C6-C7 -139° | 9.0 |

## C=C(C)C(=C)/C=C\Br

| conformer | shape | energy above the lowest (kJ/mol) |
| --- | --- | --- |
| 1 | C1-C2-C4-C5 173°; C2-C4-C6-C7 127° | 0.0 |
| 2 | C1-C2-C4-C5 -55°; C2-C4-C6-C7 -30° | 8.2 |
| 3 | C1-C2-C4-C5 46°; C2-C4-C6-C7 -135° | 9.6 |

## NCC(=O)/C=C(/O)c1ccc(N)cc1

| conformer | shape | energy above the lowest (kJ/mol) |
| --- | --- | --- |
| 1 | H15-N1-C2-C3 -62°; N1-C2-C3-O4 0°; C2-C3-C5-C6 -174°; C5-C6-O7-H20 170°; C5-C6-C8-C9 -48° | 0.0 |
| 2 | H15-N1-C2-C3 20°; N1-C2-C3-O4 -11°; C2-C3-C5-C6 177°; C5-C6-O7-H20 -169°; C5-C6-C8-C9 -136°; hydrogen bond N1-H···O4 2.14 Å | 2.2 |
| 3 | H15-N1-C2-C3 43°; N1-C2-C3-O4 -39°; C2-C3-C5-C6 -41°; C5-C6-O7-H20 -9°; C5-C6-C8-C9 148° | 4.4 |
| 4 | H15-N1-C2-C3 42°; N1-C2-C3-O4 -37°; C2-C3-C5-C6 -42°; C5-C6-O7-H20 162°; C5-C6-C8-C9 -40° | 6.5 |
| 5 | H15-N1-C2-C3 -153°; N1-C2-C3-O4 25°; C2-C3-C5-C6 -9°; C5-C6-O7-H20 -7°; C5-C6-C8-C9 -54° | 7.7 |

## NCC(=O)/C=C(\O)c1ccc(N)cc1

| conformer | shape | energy above the lowest (kJ/mol) |
| --- | --- | --- |
| 1 | H15-N1-C2-C3 -59°; N1-C2-C3-O4 -3°; C2-C3-C5-C6 180°; C5-C6-O7-H20 0°; C5-C6-C8-C9 -172°; hydrogen bond O7-H···O4 1.62 Å | 0.0 |
| 2 | H15-N1-C2-C3 28°; N1-C2-C3-O4 -17°; C2-C3-C5-C6 177°; C5-C6-O7-H20 0°; C5-C6-C8-C9 -167°; hydrogen bond O7-H···O4 1.63 Å | 3.8 |
| 3 | H15-N1-C2-C3 74°; N1-C2-C3-O4 -161°; C2-C3-C5-C6 179°; C5-C6-O7-H20 -1°; C5-C6-C8-C9 1°; hydrogen bond O7-H···O4 1.60 Å | 4.9 |

## C#C[C@H](N)C(=O)NCCOC

| conformer | shape | energy above the lowest (kJ/mol) |
| --- | --- | --- |
| 1 | C2-C3-N4-H14 -166°; C2-C3-C5-O6 156°; C3-C5-N7-C8 180°; C5-N7-C8-C9 -111°; N7-C8-C9-O10 -61° | 0.0 |
| 2 | C2-C3-N4-H14 74°; C2-C3-C5-O6 -44°; C3-C5-N7-C8 173°; C5-N7-C8-C9 -94°; N7-C8-C9-O10 -63° | 2.3 |
| 3 | C2-C3-N4-H14 73°; C2-C3-C5-O6 -43°; C3-C5-N7-C8 172°; C5-N7-C8-C9 -85°; N7-C8-C9-O10 -64° | 2.4 |
| 4 | C2-C3-N4-H14 -42°; C2-C3-C5-O6 -37°; C3-C5-N7-C8 -177°; C5-N7-C8-C9 86°; N7-C8-C9-O10 63°; hydrogen bond N7-H···N4 2.15 Å | 2.4 |
| 5 | C2-C3-N4-H14 -41°; C2-C3-C5-O6 -41°; C3-C5-N7-C8 177°; C5-N7-C8-C9 129°; N7-C8-C9-O10 60° | 2.6 |

## CC(C)C(=O)C(=O)C(C)(C)C

| conformer | shape | energy above the lowest (kJ/mol) |
| --- | --- | --- |
| 1 | C1-C2-C4-O5 116°; C2-C4-C6-O7 -38°; C4-C6-C8-C9 -45° | 0.0 |
| 2 | C1-C2-C4-O5 -93°; C2-C4-C6-O7 -45°; C4-C6-C8-C9 -42° | 7.3 |